**Conformers, calculated (isolated molecules, atoms numbered as in the SMILES, hydrogens last, ±0.4 kJ/mol)**

C#CC[Si](C)(C)c1nncs1

| conformer | shape | energy above the lowest (kJ/mol) |
| --- | --- | --- |
| 1 | C2-C3-Si4-C5 63°; C3-Si4-C7-N8 59° | 0.0 |
| 2 | C2-C3-Si4-C5 -55°; C3-Si4-C7-N8 99° | 0.0 |
| 3 | C2-C3-Si4-C5 62°; C3-Si4-C7-N8 0° | 0.5 |

C#CC[Si](C)(C)n1ccnc1NC(=O)CC(F)F

| conformer | shape | energy above the lowest (kJ/mol) |
| --- | --- | --- |
| 1 | C2-C3-Si4-C5 -50°; C3-Si4-N7-C8 111°; N10-C11-N12-C13 37°; C11-N12-C13-O14 -170°; N12-C13-C15-C16 153° | 0.0 |
| 2 | C2-C3-Si4-C5 177°; C3-Si4-N7-C8 35°; N10-C11-N12-C13 122°; C11-N12-C13-O14 17°; N12-C13-C15-C16 -144° | 3.3 |
| 3 | C2-C3-Si4-C5 -55°; C3-Si4-N7-C8 151°; N10-C11-N12-C13 120°; C11-N12-C13-O14 19°; N12-C13-C15-C16 -141° | 3.9 |
| 4 | C2-C3-Si4-C5 60°; C3-Si4-N7-C8 35°; N10-C11-N12-C13 126°; C11-N12-C13-O14 15°; N12-C13-C15-C16 74° | 6.1 |
| 5 | C2-C3-Si4-C5 177°; C3-Si4-N7-C8 35°; N10-C11-N12-C13 126°; C11-N12-C13-O14 15°; N12-C13-C15-C16 81° | 7.6 |

C#CC[Si@@](C)(COCC)c1nnns1

| conformer | shape | energy above the lowest (kJ/mol) |
| --- | --- | --- |
| 1 | C2-C3-Si4-C5 -63°; C3-Si4-C6-O7 64°; Si4-C6-O7-C8 179°; C6-O7-C8-C9 75°; C3-Si4-C10-N11 90° | 0.0 |
| 2 | C2-C3-Si4-C5 59°; C3-Si4-C6-O7 59°; Si4-C6-O7-C8 175°; C6-O7-C8-C9 -179°; C3-Si4-C10-N11 104° | 0.1 |
| 3 | C2-C3-Si4-C5 60°; C3-Si4-C6-O7 -59°; Si4-C6-O7-C8 176°; C6-O7-C8-C9 73°; C3-Si4-C10-N11 -137° | 3.3 |
| 4 | C2-C3-Si4-C5 170°; C3-Si4-C6-O7 73°; Si4-C6-O7-C8 179°; C6-O7-C8-C9 180°; C3-Si4-C10-N11 88° | 3.7 |
| 5 | C2-C3-Si4-C5 61°; C3-Si4-C6-O7 56°; Si4-C6-O7-C8 176°; C6-O7-C8-C9 -77°; C3-Si4-C10-N11 107° | 5.0 |

C#CC[Si@@](C)(NS(=O)(=O)C(F)(F)c1nnsn1)[C@H](S)C(C)(C)C

| conformer | shape | energy above the lowest (kJ/mol) |
| --- | --- | --- |
| 1 | C2-C3-Si4-C5 67°; C3-Si4-N6-S7 -125°; Si4-N6-S7-O8 -20°; N6-S7-C10-F11 -56°; S7-C10-C13-N14 90° | 0.0 |
| 2 | C2-C3-Si4-C5 66°; C3-Si4-N6-S7 -128°; Si4-N6-S7-O8 -154°; N6-S7-C10-F11 -59°; S7-C10-C13-N14 -90° | 0.4 |
| 3 | C2-C3-Si4-C5 44°; C3-Si4-N6-S7 -50°; Si4-N6-S7-O8 -4°; N6-S7-C10-F11 61°; S7-C10-C13-N14 91° | 1.4 |
| 4 | C2-C3-Si4-C5 -55°; C3-Si4-N6-S7 71°; Si4-N6-S7-O8 152°; N6-S7-C10-F11 -176°; S7-C10-C13-N14 9° | 3.3 |
| 5 | C2-C3-Si4-C5 46°; C3-Si4-N6-S7 -9°; Si4-N6-S7-O8 164°; N6-S7-C10-F11 -55°; S7-C10-C13-N14 93° | 3.5 |

C#CC[Si@@](CNC)(c1ncc(Cl)[nH]1)[C@@H](C)/C(=C/C(=O)O)C(=O)F

| conformer | shape | energy above the lowest (kJ/mol) |
| --- | --- | --- |
| 1 | C2-C3-Si4-C5 -180°; C3-Si4-C5-N6 175°; Si4-C5-N6-C7 176°; C3-Si4-C8-N9 -108°; C3-Si4-C14-C15 100°; hydrogen bond N13-H···O22 2.01 Å | 0.0 |
| 2 | C2-C3-Si4-C5 -66°; C3-Si4-C5-N6 176°; Si4-C5-N6-C7 -179°; C3-Si4-C8-N9 154°; C3-Si4-C14-C15 -43° | 8.5 |
| 3 | C2-C3-Si4-C5 66°; C3-Si4-C5-N6 -169°; Si4-C5-N6-C7 -177°; C3-Si4-C8-N9 -5°; C3-Si4-C14-C15 95°; hydrogen bond N13-H···O22 1.98 Å | 8.8 |
| 4 | C2-C3-Si4-C5 73°; C3-Si4-C5-N6 51°; Si4-C5-N6-C7 82°; C3-Si4-C8-N9 8°; C3-Si4-C14-C15 92°; hydrogen bond N13-H···O22 2.09 Å | 9.5 |
| 5 | C2-C3-Si4-C5 98°; C3-Si4-C5-N6 -75°; Si4-C5-N6-C7 71°; C3-Si4-C8-N9 11°; C3-Si4-C14-C15 91°; hydrogen bond N13-H···O22 2.10 Å | 14.1 |

C#CC[Si@@](CNC)(c1ncc(Cl)[nH]1)[C@@H](C)/C(=C\C(=O)O)C(=O)F

| conformer | shape | energy above the lowest (kJ/mol) |
| --- | --- | --- |
| 1 | C2-C3-Si4-C5 42°; C3-Si4-C5-N6 55°; Si4-C5-N6-C7 176°; C3-Si4-C8-N9 94°; C3-Si4-C14-C15 -69°; hydrogen bond N13-H···N6 2.11 Å | 0.0 |
| 2 | C2-C3-Si4-C5 -173°; C3-Si4-C5-N6 164°; Si4-C5-N6-C7 178°; C3-Si4-C8-N9 -29°; C3-Si4-C14-C15 -16°; hydrogen bond N13-H···O19 1.98 Å | 4.2 |
| 3 | C2-C3-Si4-C5 70°; C3-Si4-C5-N6 31°; Si4-C5-N6-C7 78°; C3-Si4-C8-N9 63°; C3-Si4-C14-C15 95°; hydrogen bond O20-H···N9 1.76 Å | 6.6 |
| 4 | C2-C3-Si4-C5 -162°; C3-Si4-C5-N6 66°; Si4-C5-N6-C7 -175°; C3-Si4-C8-N9 -145°; C3-Si4-C14-C15 -4° | 12.1 |
| 5 | C2-C3-Si4-C5 -67°; C3-Si4-C5-N6 -68°; Si4-C5-N6-C7 165°; C3-Si4-C8-N9 153°; C3-Si4-C14-C15 -51° | 15.2 |